Proton affinities (calculated, isolated molecules, 298.15 K, ±0.02 eV)

C#CCC=COC

ion formed: atom; proton affinity (eV)
C#CCC=C[OH+]C: O; 8.445

NC(=S)CCF

NC(=[SH+])CCF: S; 9.128

C=C(C)c1ccno1

C=C(C)c1cc[nH+]o1: N; 9.056

O=C(O)COC[N+](=O)[O-]

O=[N+]([O-])COCC(O)=[OH+]: O; 8.472

CC(=O)C1C=CC1

CC(=[OH+])C1C=CC1: O; 8.808

CSCC=CN(C)C

CSCC=C[NH+](C)C: N; 9.584
C[SH+]CC=CN(C)C: S; 9.218

C#CC(C)(C)CC(N)=O

C#CC(C)(C)CC(N)=[OH+]: O; 9.152

CS(=O)C(C=O)CCO

CS(=[OH+])C(C=O)CCO: O; 9.526

O=C(O)CC=CB(O)O

OB(O)C=CCC(O)=[OH+]: O; 8.931

COc1ccc(S)[nH]1

COc1ccc([SH2+])[nH]1: S; 8.398
C[OH+]c1ccc(S)[nH]1: O; 7.945

CNC(=O)NCC(C)C

CNC(=[OH+])NCC(C)C: O; 9.560

C#Cc1cnsc1

C#Cc1c[nH+]sc1: N; 8.980